## Calculated reaction thermochemistry (gas phase, 298.15 K, ±3 kJ/mol)

| reaction | type | ΔH (kJ/mol) | ΔG (kJ/mol) |
| --- | --- | --- | --- |
| CSc1ccc(CO)o1 + ClCl (chlorine) → CSc1cc(Cl)c(CO)o1 + Cl (hydrogen chloride) | chlorination of the aromatic ring | -111 | -108 |